Bond dissociation enthalpies (computed, gas phase, 298.15 K, from a machine-learned potential, ±0.5 kcal/mol)

**CN(C)CC=C[N+](=O)[O-]**

| bond | radicals formed | bond dissociation enthalpy (kcal/mol) |
| --- | --- | --- |
| C-N | C[N]C + [CH2]C=C[N+](=O)[O-] | 64.0 |
| C-H | CN(C)[CH]C=C[N+](=O)[O-] + [H] (hydrogen atom) | 72.1 |
| C-N | [CH]=CCN(C)C + O=[N+][O-] | 72.2 |
| C-N | [CH3] (methyl radical) + C[N]CC=C[N+](=O)[O-] | 78.5 |
| C-H | [CH2]N(C)CC=C[N+](=O)[O-] + [H] (hydrogen atom) | 93.3 |
| C-C | [CH2]N(C)C + [CH]=C[N+](=O)[O-] | 96.4 |
| C-H | CN(C)C[C]=C[N+](=O)[O-] + [H] (hydrogen atom) | 110.3 |
| C-H | CN(C)CC=[C][N+](=O)[O-] + [H] (hydrogen atom) | 117.1 |

**COC(=O)C=CCBr**

| bond | radicals formed | bond dissociation enthalpy (kcal/mol) |
| --- | --- | --- |
| C-Br | [CH2]C=CC(=O)OC + [Br] (bromine atom) | 53.4 |
| C-H | COC(=O)C=C[CH]Br + [H] (hydrogen atom) | 83.2 |
| C-O | [CH3] (methyl radical) + [O]C(=O)C=CCBr | 88.5 |
| C-H | [CH2]OC(=O)C=CCBr + [H] (hydrogen atom) | 99.1 |
| C-O | C[O] (methoxy radical) + O=[C]C=CCBr | 100.2 |
| C-C | [CH]=CC(=O)OC + [CH2]Br | 102.0 |
| C-C | CO[C]=O + [CH]=CCBr | 106.0 |
| C-H | COC(=O)C=[C]CBr + [H] (hydrogen atom) | 108.7 |
| C-H | COC(=O)[C]=CCBr + [H] (hydrogen atom) | 112.8 |

**COC(=O)C=CCCN**

| bond | radicals formed | bond dissociation enthalpy (kcal/mol) |
| --- | --- | --- |
| C-C | [CH2]C=CC(=O)OC + [CH2]N | 66.5 |
| C-H | COC(=O)C=C[CH]CN + [H] (hydrogen atom) | 84.7 |
| C-N | [CH2]CC=CC(=O)OC + [NH2] (amino radical) | 86.5 |
| C-O | [CH3] (methyl radical) + NCCC=CC([O])=O | 87.6 |
| C-H | COC(=O)C=CC[CH]N + [H] (hydrogen atom) | 91.8 |
| C-H | [CH2]OC(=O)C=CCCN + [H] (hydrogen atom) | 99.2 |
| C-O | C[O] (methoxy radical) + NCCC=C[C]=O | 99.7 |
| N-H | COC(=O)C=CCC[NH] + [H] (hydrogen atom) | 100.9 |
| C-C | [CH]=CC(=O)OC + [CH2]CN | 103.9 |
| C-C | CO[C]=O + [CH]=CCCN | 106.6 |
| C-H | COC(=O)C=[C]CCN + [H] (hydrogen atom) | 108.0 |
| C-H | COC(=O)[C]=CCCN + [H] (hydrogen atom) | 112.2 |

**COC(=O)C=CCSC**

| bond | radicals formed | bond dissociation enthalpy (kcal/mol) |
| --- | --- | --- |
| C-S | [CH2]C=CC(=O)OC + C[S] | 57.2 |
| C-S | COC(=O)C=CC[S] + [CH3] (methyl radical) | 75.1 |
| C-H | COC(=O)C=C[CH]SC + [H] (hydrogen atom) | 79.3 |
| C-O | [CH3] (methyl radical) + CSCC=CC([O])=O | 87.9 |
| C-H | [CH2]SCC=CC(=O)OC + [H] (hydrogen atom) | 94.3 |
| C-C | [CH]=CC(=O)OC + [CH2]SC | 96.1 |
| C-H | [CH2]OC(=O)C=CCSC + [H] (hydrogen atom) | 99.0 |
| C-O | C[O] (methoxy radical) + CSCC=C[C]=O | 99.7 |
| C-C | CO[C]=O + [CH]=CCSC | 106.3 |
| C-H | COC(=O)C=[C]CSC + [H] (hydrogen atom) | 109.1 |
| C-H | COC(=O)[C]=CCSC + [H] (hydrogen atom) | 112.0 |

**COC(=O)CC=CBr**

| bond | radicals formed | bond dissociation enthalpy (kcal/mol) |
| --- | --- | --- |
| C-C | CO[C]=O + [CH2]C=CBr | 77.9 |
| C-H | COC(=O)[CH]C=CBr + [H] (hydrogen atom) | 81.3 |
| C-Br | [CH]=CCC(=O)OC + [Br] (bromine atom) | 81.3 |
| C-O | [CH3] (methyl radical) + [O]C(=O)CC=CBr | 88.7 |
| C-C | [CH2]C(=O)OC + [CH]=CBr | 96.6 |
| C-H | [CH2]OC(=O)CC=CBr + [H] (hydrogen atom) | 99.7 |
| C-O | C[O] (methoxy radical) + O=[C]CC=CBr | 100.9 |
| C-H | COC(=O)C[C]=CBr + [H] (hydrogen atom) | 108.7 |
| C-H | COC(=O)CC=[C]Br + [H] (hydrogen atom) | 109.6 |

**COC(=O)CC=CC#N**

| bond | radicals formed | bond dissociation enthalpy (kcal/mol) |
| --- | --- | --- |
| C-C | CO[C]=O + [CH2]C=CC#N | 76.2 |
| C-H | COC(=O)[CH]C=CC#N + [H] (hydrogen atom) | 81.3 |
| C-O | [CH3] (methyl radical) + N#CC=CCC([O])=O | 89.4 |
| C-H | [CH2]OC(=O)CC=CC#N + [H] (hydrogen atom) | 99.8 |
| C-C | [CH2]C(=O)OC + [CH]=CC#N | 100.3 |
| C-O | C[O] (methoxy radical) + N#CC=CC[C]=O | 101.0 |
| C-H | COC(=O)CC=[C]C#N + [H] (hydrogen atom) | 107.8 |
| C-H | COC(=O)C[C]=CC#N + [H] (hydrogen atom) | 112.0 |
| C-C | [CH]=CCC(=O)OC + [C]#N | 133.1 |

**COC(=O)CC=CC=O**

| bond | radicals formed | bond dissociation enthalpy (kcal/mol) |
| --- | --- | --- |
| C-C | CO[C]=O + [CH2]C=CC=O | 76.0 |
| C-H | COC(=O)[CH]C=CC=O + [H] (hydrogen atom) | 82.4 |
| C-O | [CH3] (methyl radical) + [O]C(=O)CC=CC=O | 89.1 |
| C-H | COC(=O)CC=C[C]=O + [H] (hydrogen atom) | 90.7 |
| C-C | [CH]=CCC(=O)OC + [CH]=O (formyl radical) | 97.9 |
| C-C | [CH2]C(=O)OC + [CH]=CC=O | 98.3 |
| C-H | [CH2]OC(=O)CC=CC=O + [H] (hydrogen atom) | 99.8 |
| C-O | C[O] (methoxy radical) + O=[C]CC=CC=O | 100.8 |
| C-H | COC(=O)C[C]=CC=O + [H] (hydrogen atom) | 110.0 |
| C-H | COC(=O)CC=[C]C=O + [H] (hydrogen atom) | 112.9 |

**COC(=O)CC=CCN**

| bond | radicals formed | bond dissociation enthalpy (kcal/mol) |
| --- | --- | --- |
| C-N | [CH2]C=CCC(=O)OC + [NH2] (amino radical) | 71.2 |
| C-H | COC(=O)CC=C[CH]N + [H] (hydrogen atom) | 77.8 |
| C-C | CO[C]=O + [CH2]C=CCN | 78.8 |
| C-H | COC(=O)[CH]C=CCN + [H] (hydrogen atom) | 82.4 |
| C-O | [CH3] (methyl radical) + NCC=CCC([O])=O | 87.5 |
| C-C | [CH]=CCC(=O)OC + [CH2]N | 94.0 |
| C-C | [CH2]C(=O)OC + [CH]=CCN | 97.1 |
| C-H | [CH2]OC(=O)CC=CCN + [H] (hydrogen atom) | 99.4 |
| C-O | C[O] (methoxy radical) + NCC=CC[C]=O | 100.0 |
| N-H | COC(=O)CC=CC[NH] + [H] (hydrogen atom) | 101.1 |
| C-H | COC(=O)CC=[C]CN + [H] (hydrogen atom) | 109.0 |
| C-H | COC(=O)C[C]=CCN + [H] (hydrogen atom) | 109.1 |